## Bonds broken and formed (calculated, gas phase, 298.15 K, bond dissociation enthalpies in kcal/mol, from a machine-learned potential, ±0.6 kcal/mol)

CC(=O)CCC(=O)C(=O)CC(C)=O + hydrogen, [H][H] → acetone, CC(C)=O + CC(=O)CC(=O)C(C)=O: ΔH -9.3 kcal/mol
  broken: C-C in CC(=O)CCC(=O)C(=O)CC(C)=O 78.5, H-H in hydrogen, [H][H] 104.1
  formed: C-H in acetone, CC(C)=O 96.4, C-H in CC(=O)CC(=O)C(C)=O 95.5